Calculated bond dissociation enthalpies (gas phase, 298.15 K, machine-learned potential, ±0.03 eV)

C=COC(C=CN)C(F)(F)F

bond,radicals formed,bond dissociation enthalpy (eV)
C-O,[CH]=C (vinyl radical) + NC=CC([O])C(F)(F)F,4.317
C-O,C=C[O] + NC=C[CH]C(F)(F)F,2.073
C-C,C=CO[CH]C(F)(F)F + [CH]=CN,4.424
C-N,[CH]=CC(OC=C)C(F)(F)F + [NH2] (amino radical),4.540
C-C,C=CO[CH]C=CN + F[C](F)F,3.461
C-F,C=COC(C=CN)[C](F)F + [F] (fluorine atom),5.530
C-H,[CH]=COC(C=CN)C(F)(F)F + [H] (hydrogen atom),4.880
C-H,C=[C]OC(C=CN)C(F)(F)F + [H] (hydrogen atom),4.748
C-H,C=CO[C](C=CN)C(F)(F)F + [H] (hydrogen atom),3.678
C-H,C=COC([C]=CN)C(F)(F)F + [H] (hydrogen atom),4.934
C-H,C=COC(C=[C]N)C(F)(F)F + [H] (hydrogen atom),4.636
N-H,C=COC(C=C[NH])C(F)(F)F + [H] (hydrogen atom),3.920

C=COC(C=CNC(C)=O)CC(=O)O

bond,radicals formed,bond dissociation enthalpy (eV)
C-O,[CH]=C (vinyl radical) + CC(=O)NC=CC([O])CC(=O)O,4.331
C-O,C=C[O] + CC(=O)NC=C[CH]CC(=O)O,2.243
C-C,C=CO[CH]CC(=O)O + [CH]=CNC(C)=O,4.378
C-N,[CH]=CC(CC(=O)O)OC=C + CC([NH])=O,4.846
C-N,C=COC(C=C[NH])CC(=O)O + C[C]=O (acetyl radical),3.635
C-C,C=COC(C=CN[C]=O)CC(=O)O + [CH3] (methyl radical),3.829
C-C,C=CO[CH]C=CNC(C)=O + [CH2]C(=O)O,2.933
C-C,[CH2]C(C=CNC(C)=O)OC=C + O=[C]O,4.077
C-O,C=COC(C=CNC(C)=O)C[C]=O + [OH] (hydroxyl radical),4.750
C-H,[CH]=COC(C=CNC(C)=O)CC(=O)O + [H] (hydrogen atom),4.945
C-H,C=[C]OC(C=CNC(C)=O)CC(=O)O + [H] (hydrogen atom),4.749
C-H,C=CO[C](C=CNC(C)=O)CC(=O)O + [H] (hydrogen atom),3.737
C-H,C=COC([C]=CNC(C)=O)CC(=O)O + [H] (hydrogen atom),4.856
C-H,C=COC(C=[C]NC(C)=O)CC(=O)O + [H] (hydrogen atom),4.855
N-H,C=COC(C=C[N]C(C)=O)CC(=O)O + [H] (hydrogen atom),4.145
C-H,[CH2]C(=O)NC=CC(CC(=O)O)OC=C + [H] (hydrogen atom),4.246
C-H,C=COC([CH]C(=O)O)C=CNC(C)=O + [H] (hydrogen atom),4.213
O-H,C=COC(C=CNC(C)=O)CC([O])=O + [H] (hydrogen atom),4.758

C=COC(C=CNC(C)=O)OC(C)=O

bond,radicals formed,bond dissociation enthalpy (eV)
C-O,[CH]=C (vinyl radical) + CC(=O)NC=CC([O])OC(C)=O,4.307
C-O,C=C[O] + CC(=O)NC=C[CH]OC(C)=O,2.309
C-C,C=CO[CH]OC(C)=O + [CH]=CNC(C)=O,4.583
C-N,[CH]=CC(OC=C)OC(C)=O + CC([NH])=O,4.944
C-N,C=COC(C=C[NH])OC(C)=O + C[C]=O (acetyl radical),3.734
C-C,C=COC(C=CN[C]=O)OC(C)=O + [CH3] (methyl radical),3.910
C-O,C=CO[CH]C=CNC(C)=O + CC([O])=O,3.266
C-O,C=COC([O])C=CNC(C)=O + C[C]=O (acetyl radical),4.242
C-C,C=COC(C=CNC(C)=O)O[C]=O + [CH3] (methyl radical),4.137
C-H,[CH]=COC(C=CNC(C)=O)OC(C)=O + [H] (hydrogen atom),4.970
C-H,C=[C]OC(C=CNC(C)=O)OC(C)=O + [H] (hydrogen atom),4.738
C-H,C=CO[C](C=CNC(C)=O)OC(C)=O + [H] (hydrogen atom),3.911
C-H,C=COC([C]=CNC(C)=O)OC(C)=O + [H] (hydrogen atom),4.979
C-H,C=COC(C=[C]NC(C)=O)OC(C)=O + [H] (hydrogen atom),4.840
N-H,C=COC(C=C[N]C(C)=O)OC(C)=O + [H] (hydrogen atom),4.289
C-H,[CH2]C(=O)NC=CC(OC=C)OC(C)=O + [H] (hydrogen atom),4.362
C-H,[CH2]C(=O)OC(C=CNC(C)=O)OC=C + [H] (hydrogen atom),4.278